Relaxed molecules, calculated positions (bohr). Atoms in no particular order

atom x y z
H1 -6.109 -1.958 -0.643
H2 4.064 -2.721 0.892
H3 -1.916 -2.545 -2.622
H4 3.739 4.532 -7.103
H5 1.663 -0.711 4.391
C6 -4.405 -1.691 0.448
N7 -8.972 -0.416 5.065
C8 4.110 4.141 -5.120
C9 -2.384 -0.663 4.416
C10 -2.048 -2.022 -0.650
C11 -0.039 -0.998 3.297
C12 -4.574 -1.011 2.988
H13 -2.533 -0.136 6.383
S14 3.009 0.994 -4.553
C15 -7.008 -0.679 4.136
C16 0.150 -1.685 0.760
H17 2.571 -3.302 -2.044
H18 3.099 5.466 -3.921
C19 3.678 0.555 -1.389
S20 5.073 2.580 0.463
C21 2.709 -1.983 -0.463
H22 6.122 4.259 -4.724

Bonds of each atom but hydrogen, with their lengths:
C6: H1 2.041, C10 2.621, C12 2.635
N7: C15 2.188
C8: H4 2.055, S14 3.382, H18 2.053, H22 2.054
C9: C11 2.620, C12 2.637, H13 2.042
C10: H3 2.044, C6 2.621, C16 2.633
C11: H5 2.044, C9 2.620, C16 2.635
C12: C6 2.635, C9 2.637, C15 2.712
S14: C8 3.382, C19 3.264
C15: N7 2.188, C12 2.712
C16: C10 2.633, C11 2.635, C21 2.852
C19: S14 3.264, S20 3.078, C21 2.870
S20: C19 3.078
C21: H2 2.053, C16 2.852, H17 2.064, C19 2.870

Double bond: C19=S20
Triple bond: N7#C15
Aromatic bonds: C6:C10, C6:C12, C9:C11, C9:C12, C10:C16, C11:C16

SMILES: CSC(=S)Cc1ccc(C#N)cc1

Atoms in the order of the SMILES: C8, S14, C19, S20, C21, C16, C10, C6, C12, C15, N7, C9, C11


atom x y z
H1 7.577 -0.164 -2.034
S2 3.849 0.745 0.317
H3 -3.409 -3.319 -1.771
C4 -3.836 2.033 3.170
H5 0.160 2.551 -3.258
H6 6.697 -2.742 -0.004
C7 -0.217 0.566 -2.860
H8 -6.297 -3.742 1.882
H9 -1.040 -0.266 -4.558
Cl10 -7.304 -0.442 5.982
H11 3.567 -0.549 -3.974
H12 -1.063 3.935 0.914
C13 6.878 -0.699 -0.176
C14 -5.285 -0.139 3.425
C15 -3.515 -1.818 -0.384
C16 -2.035 0.341 -0.685
C17 2.306 -0.740 -2.353
H18 8.129 0.020 1.284
H19 2.060 -2.736 -1.888
H20 -3.975 3.519 4.563
O21 4.120 3.457 -0.361
C22 -2.218 2.258 1.115
C23 -5.144 -2.075 1.659

Bonds of each atom but hydrogen, with their lengths:
S2: C13 3.392, C17 3.423, O21 2.809
C4: C14 2.623, H20 2.042, C22 2.625
C7: H5 2.059, H9 2.062, C16 2.844, C17 2.886
Cl10: C14 3.272
C13: H1 2.056, S2 3.392, H6 2.058, H18 2.053
C14: C4 2.623, Cl10 3.272, C23 2.624
C15: H3 2.046, C16 2.635, C23 2.626
C16: C7 2.844, C15 2.635, C22 2.636
C17: S2 3.423, C7 2.886, H11 2.063, H19 2.064
O21: S2 2.809
C22: C4 2.625, H12 2.046, C16 2.636
C23: H8 2.039, C14 2.624, C15 2.626

Double bond: S2=O21
Aromatic bonds: C4:C14, C4:C22, C14:C23, C15:C16, C15:C23, C16:C22

SMILES: C[S@@](=O)CCc1ccc(Cl)cc1

Atoms in the order of the SMILES: C13, S2, O21, C17, C7, C16, C15, C23, C14, Cl10, C4, C22


atom x y z
C1 -0.222 -0.713 3.992
H2 2.102 -3.897 4.508
C3 -1.259 0.478 1.558
O4 -0.694 -0.132 6.125
C5 -1.401 3.217 1.656
F6 -0.196 2.200 -4.914
O7 2.758 -4.598 -0.397
H8 1.939 0.751 -0.992
N9 1.336 -2.687 3.254
H10 -1.524 7.494 1.743
F11 2.270 -0.974 -5.383
H12 -3.146 -0.323 1.295
F13 -1.576 -1.186 -6.710
O14 -0.951 -1.285 -2.692
C15 -1.456 5.490 1.697
C16 0.449 -0.590 -0.518
C17 -0.110 -0.323 -4.897
C18 1.677 -2.921 0.676

Bonds of each atom but hydrogen, with their lengths:
C1: C3 2.901, O4 2.261, N9 2.621
C3: C1 2.901, C5 2.744, H12 2.067, C16 2.893
O4: C1 2.261
C5: C3 2.744, C15 2.274
F6: C17 2.525
O7: C18 2.265
N9: C1 2.621, H2 1.904, C18 2.611
F11: C17 2.515
F13: C17 2.486
O14: C16 2.678, C17 2.548
C15: C5 2.274, H10 2.006
C16: C3 2.893, H8 2.060, O14 2.678, C18 2.893
C17: F6 2.525, F11 2.515, F13 2.486, O14 2.548
C18: O7 2.265, N9 2.611, C16 2.893

Double bonds: C1=O4, O7=C18
Triple bond: C5#C15

SMILES: C#C[C@@H]1C(=O)NC(=O)[C@H]1OC(F)(F)F

Atoms in the order of the SMILES: C15, C5, C3, C1, O4, N9, C18, O7, C16, O14, C17, F6, F11, F13


atom x y z
O1 1.664 -5.777 2.853
H2 -3.481 -2.954 2.632
H3 -0.132 7.614 -3.455
N4 1.348 -1.949 1.093
N5 -0.060 -0.092 0.034
H6 2.938 6.331 -2.398
C7 0.919 6.087 -2.602
C8 -2.502 -4.448 1.614
H9 3.175 2.076 -0.435
C10 1.132 1.899 -0.676
H11 3.240 -1.756 1.295
C12 0.305 -4.178 1.926
H13 -3.024 -4.276 -0.367
H14 -2.249 3.727 -2.028
H15 -3.043 -6.285 2.341
C16 -0.229 3.974 -1.825

Bonds of each atom but hydrogen, with their lengths:
O1: C12 2.294
N4: N5 2.560, H11 1.913, C12 2.598
N5: N4 2.560, C10 2.427
C7: H3 2.041, H6 2.044, C16 2.527
C8: H2 2.056, C12 2.837, H13 2.056, H15 2.048
C10: N5 2.427, H9 2.065, C16 2.735
C12: O1 2.294, N4 2.598, C8 2.837
C16: C7 2.527, C10 2.735, H14 2.045

Double bonds: O1=C12, N5=C10, C7=C16

SMILES: C=C/C=N/NC(C)=O

Atoms in the order of the SMILES: C7, C16, C10, N5, N4, C12, C8, O1


atom x y z
H1 3.823 -6.085 -1.920
C2 -2.528 2.347 -1.553
C3 1.389 -3.518 0.092
H4 -0.741 3.242 -1.067
H5 -0.192 -4.809 0.155
C6 -4.611 4.296 -1.762
Cl7 -4.851 6.043 1.123
C8 5.480 -0.207 0.031
O9 -2.309 -2.283 3.914
C10 -3.215 0.325 0.343
Cl11 8.459 -3.471 -2.513
C12 -1.316 -0.365 2.392
H13 7.086 1.051 0.014
H14 3.080 2.324 2.079
H15 -2.293 1.414 -3.381
O16 -5.240 -0.740 0.273
H17 -6.431 3.402 -2.072
H18 -1.009 1.368 3.492
H19 -4.227 5.655 -3.249
C20 3.632 -4.246 -1.056
C21 3.223 0.492 1.179
C22 5.658 -2.574 -1.082
H23 -4.034 -2.519 3.354
C24 1.165 -1.144 1.211

Bonds of each atom but hydrogen, with their lengths:
C2: H4 2.057, C6 2.860, C10 2.856, H15 2.066
C3: H5 2.042, C20 2.623, C24 2.634
C6: C2 2.860, Cl7 3.381, H17 2.051, H19 2.051
Cl7: C6 3.381
C8: H13 2.040, C21 2.627, C22 2.622
O9: C12 2.642, H23 1.829
C10: C2 2.856, C12 2.878, O16 2.289
Cl11: C22 3.271
C12: O9 2.642, C10 2.878, H18 2.075, C24 2.856
O16: C10 2.289
C20: H1 2.041, C3 2.623, C22 2.627
C21: C8 2.627, H14 2.046, C24 2.629
C22: C8 2.622, Cl11 3.271, C20 2.627
C24: C3 2.634, C12 2.856, C21 2.629

Double bond: C10=O16
Aromatic bonds: C3:C20, C3:C24, C8:C21, C8:C22, C20:C22, C21:C24

SMILES: O=C(CCCl)[C@@H](O)c1ccc(Cl)cc1

Atoms in the order of the SMILES: O16, C10, C2, C6, Cl7, C12, O9, C24, C3, C20, C22, Cl11, C8, C21


atom x y z
H1 -0.553 0.944 5.777
H2 -2.806 -0.722 -7.582
H3 -4.664 -0.289 -4.671
C4 -0.599 0.449 3.792
O5 5.923 1.887 2.345
C6 -2.663 -1.620 0.299
C7 1.364 1.206 2.217
C8 -3.004 -1.071 -5.577
H9 6.080 0.135 2.783
H10 -4.113 -1.559 4.078
C11 3.539 2.738 3.228
H12 2.847 1.080 -1.547
H13 3.394 4.690 2.589
H14 3.470 2.750 5.294
C15 -2.607 -0.959 2.833
C16 1.300 0.524 -0.329
C17 -0.703 -0.872 -1.298
O18 -2.343 -3.561 -4.777
C19 -0.749 -1.514 -4.027
H20 -4.186 -2.754 -0.455
H21 1.070 -1.482 -4.970

Bonds of each atom but hydrogen, with their lengths:
C4: H1 2.046, C7 2.628, C15 2.633
O5: H9 1.813, C11 2.681
C6: C15 2.619, C17 2.637, H20 2.043
C7: C4 2.628, C11 2.846, C16 2.637
C8: H2 2.045, H3 2.046, O18 2.698, C19 2.772
C11: O5 2.681, C7 2.846, H13 2.059, H14 2.067
C15: C4 2.633, C6 2.619, H10 2.044
C16: C7 2.637, H12 2.046, C17 2.627
C17: C6 2.637, C16 2.627, C19 2.804
O18: C8 2.698, C19 2.701
C19: C8 2.772, C17 2.804, O18 2.701, H21 2.049

Aromatic bonds: C4:C7, C4:C15, C6:C15, C6:C17, C7:C16, C16:C17

SMILES: OCc1cccc([C@@H]2CO2)c1

Atoms in the order of the SMILES: O5, C11, C7, C4, C15, C6, C17, C19, C8, O18, C16